# Isomers of C11H20N4O3, computed (isolated molecules, 298.15 K, from a machine-learned potential, ±0.3 kcal/mol)

isomer: relative enthalpy (kcal/mol)
- CCOc1nc[nH]c1N(C)[C@H]1COCN[C@@H]1OC: 0.0
- CCOc1nc[nH]c1N(C)[C@H]1COCN[C@H]1OC: 1.0